Distorted molecules: calculated positions (Å) and forces (eV/Å, ±0.009); atoms in the order of the SMILES, hydrogens last

## C=C(C)CC(=O)OP(=O)(O)O

Energy above the relaxed shape: 1.19 eV

atom,x (Å),y (Å),z (Å),Fx (eV/Å),Fy (eV/Å),Fz (eV/Å)
C1,2.62,-1.49,0.79,-2.80,-2.71,-6.55
C2,1.70,-1.07,-0.25,3.42,-2.14,5.03
C3,1.31,-1.89,-1.38,0.76,-0.59,-1.94
C4,1.06,0.22,-0.07,0.57,1.45,-0.30
C5,-0.37,0.28,0.12,-4.59,-1.85,2.31
O6,-1.09,-0.69,0.35,1.53,1.03,-1.05
O7,-0.95,1.53,0.27,2.50,-0.03,-0.83
P8,-2.52,1.78,0.25,-1.06,-3.79,-1.83
O9,-3.09,1.61,-1.12,0.62,0.52,2.14
O10,-2.63,3.13,0.93,-0.19,1.59,0.90
O11,-2.98,0.79,1.42,-0.53,1.11,-0.71
H12,3.07,-2.55,0.59,-0.62,2.21,0.81
H13,2.90,-0.91,1.58,0.60,1.36,1.91
H14,1.86,-2.85,-1.46,-0.42,0.50,0.42
H15,1.57,-1.37,-2.34,-0.43,-0.24,0.69
H16,0.24,-2.08,-1.39,-0.11,-0.09,-0.05
H17,1.49,0.79,0.74,0.26,0.25,0.44
H18,1.22,0.81,-0.93,0.47,1.05,-1.23
H19,-2.88,3.82,0.31,-0.14,0.29,-0.13
H20,-2.76,-0.12,1.17,0.17,0.09,-0.06

## CS(=O)(=O)C(=O)CC=O

Energy above the relaxed shape: 10.64 eV

atom,x (Å),y (Å),z (Å),Fx (eV/Å),Fy (eV/Å),Fz (eV/Å)
C1,-2.41,-0.53,0.17,11.29,14.27,-21.49
S2,-0.76,-0.41,0.63,-5.65,9.70,-9.75
O3,-0.80,0.17,1.78,0.06,7.95,13.91
O4,-0.31,-1.60,0.63,7.49,-17.59,-1.38
C5,0.27,0.77,-0.51,4.00,-7.46,9.42
O6,-0.33,1.24,-1.30,-3.90,5.78,-8.31
C7,1.78,0.56,0.01,-3.41,7.21,1.16
C8,2.41,-0.54,-0.77,-7.54,-1.33,12.18
O9,3.07,-0.14,-1.52,10.03,2.36,-12.61
H10,-2.29,-0.78,-1.06,-1.30,-0.26,3.55
H11,-2.95,0.56,0.13,1.72,-2.11,-0.07
H12,-2.86,-0.87,0.73,-12.78,-11.64,15.85
H13,1.80,0.65,1.23,-0.14,-0.59,-3.18
H14,2.11,1.96,-0.55,-0.15,-3.96,1.67
H15,2.26,-1.39,-0.14,0.28,-2.32,-0.95

## C/C=C\[C@@H](O)C(C)(C)C

Energy above the relaxed shape: 9.07 eV

atom,x (Å),y (Å),z (Å),Fx (eV/Å),Fy (eV/Å),Fz (eV/Å)
C1,-2.04,-1.20,1.92,-0.26,-0.72,-0.99
C2,-2.48,-0.37,0.64,6.20,-1.99,-1.30
C3,-1.52,-0.12,-0.43,0.72,-8.28,15.68
C4,-0.18,-0.66,-0.61,0.19,2.14,10.42
O5,-0.12,-1.27,-1.68,7.99,3.11,-6.29
C6,0.96,0.53,-0.36,0.03,-10.30,-11.78
C7,2.25,-0.35,-0.75,1.76,6.56,6.91
C8,0.53,1.47,-1.29,3.04,7.74,-0.73
C9,0.96,0.86,0.83,1.96,6.29,18.69
H10,-1.83,-0.46,2.68,-0.86,-0.14,0.80
H11,-2.72,-2.08,2.14,-0.12,1.71,0.28
H12,-1.10,-1.78,1.97,0.09,0.69,-1.23
H13,-3.48,-0.07,0.66,-1.09,0.71,-0.38
H14,-1.87,0.33,-1.07,-6.36,8.67,-12.47
H15,0.07,-1.33,0.32,-0.46,0.68,-1.25
H16,-0.64,-1.89,-1.91,-6.11,-6.53,-1.72
H17,2.56,-1.03,0.03,-0.60,-0.84,-0.40
H18,2.24,-0.49,-1.68,-0.23,-2.65,-7.13
H19,3.16,0.43,-0.70,-1.68,-1.20,0.14
H20,1.64,2.16,-1.51,-3.17,-0.72,0.90
H21,-0.39,2.16,-1.16,1.82,-1.11,0.61
H22,0.49,1.19,-2.24,-0.65,-2.19,-4.23
H23,1.20,0.22,1.78,-0.25,-0.42,-2.22
H24,0.07,1.33,1.27,-0.46,0.18,-0.63
H25,1.78,1.70,1.21,-1.49,-1.39,-1.67